Bond strengths, computed (isolated molecules, 298.15 K, machine-learned potential, ±0.5 kcal/mol)

O=[N+]([O-])COCc1ccco1

{"bond": "C-N", "radicals_formed": "O=[N+][O-] + [CH2]OCc1ccco1", "bond_dissociation_enthalpy_kcal_per_mol": 59.7}
{"bond": "C-O", "radicals_formed": "[O]C[N+](=O)[O-] + [CH2]c1ccco1", "bond_dissociation_enthalpy_kcal_per_mol": 71.4}
{"bond": "C-H", "radicals_formed": "O=[N+]([O-])CO[CH]c1ccco1 + [H] (hydrogen atom)", "bond_dissociation_enthalpy_kcal_per_mol": 87.0}
{"bond": "C-O", "radicals_formed": "[CH2][N+](=O)[O-] + [O]Cc1ccco1", "bond_dissociation_enthalpy_kcal_per_mol": 88.0}
{"bond": "C-H", "radicals_formed": "O=[N+]([O-])[CH]OCc1ccco1 + [H] (hydrogen atom)", "bond_dissociation_enthalpy_kcal_per_mol": 93.0}
{"bond": "C-C", "radicals_formed": "[CH2]OC[N+](=O)[O-] + [c]1ccco1", "bond_dissociation_enthalpy_kcal_per_mol": 110.8}
{"bond": "C-H", "radicals_formed": "O=[N+]([O-])COCc1cc[c]o1 + [H] (hydrogen atom)", "bond_dissociation_enthalpy_kcal_per_mol": 120.0}
{"bond": "C-H", "radicals_formed": "O=[N+]([O-])COCc1[c]cco1 + [H] (hydrogen atom)", "bond_dissociation_enthalpy_kcal_per_mol": 120.2}
{"bond": "C-H", "radicals_formed": "O=[N+]([O-])COCc1c[c]co1 + [H] (hydrogen atom)", "bond_dissociation_enthalpy_kcal_per_mol": 120.4}

Cc1ccc(S(C)(=O)=O)cc1

{"bond": "C-S", "radicals_formed": "Cc1ccc([S](=O)=O)cc1 + [CH3] (methyl radical)", "bond_dissociation_enthalpy_kcal_per_mol": 71.6}
{"bond": "C-S", "radicals_formed": "Cc1cc[c]cc1 + C[S](=O)=O", "bond_dissociation_enthalpy_kcal_per_mol": 83.8}
{"bond": "C-H", "radicals_formed": "[CH2]c1ccc(S(C)(=O)=O)cc1 + [H] (hydrogen atom)", "bond_dissociation_enthalpy_kcal_per_mol": 89.8}
{"bond": "C-C", "radicals_formed": "[CH3] (methyl radical) + CS(=O)(=O)c1cc[c]cc1", "bond_dissociation_enthalpy_kcal_per_mol": 104.1}
{"bond": "C-H", "radicals_formed": "[CH2]S(=O)(=O)c1ccc(C)cc1 + [H] (hydrogen atom)", "bond_dissociation_enthalpy_kcal_per_mol": 104.2}
{"bond": "C-H", "radicals_formed": "Cc1[c]cc(S(C)(=O)=O)cc1 + [H] (hydrogen atom)", "bond_dissociation_enthalpy_kcal_per_mol": 113.0}
{"bond": "C-H", "radicals_formed": "Cc1c[c]c(S(C)(=O)=O)cc1 + [H] (hydrogen atom)", "bond_dissociation_enthalpy_kcal_per_mol": 114.3}